Acidities, computed (gas phase, 298.15 K, from a machine-learned potential, ±0.5 kcal/mol):

C=C(C)C(=O)C(=O)C(C)C

| ion formed | atom | deprotonation enthalpy (kcal/mol) |
| --- | --- | --- |
| C=C(C)C(=O)C(=O)[C-](C)C | C | 355.4 |

C=CC(=O)C(=O)S

| ion formed | atom | deprotonation enthalpy (kcal/mol) |
| --- | --- | --- |
| C=CC(=O)C(=O)[S-] | S | 327.2 |

C=CC(=O)C(N)=O

| ion formed | atom | deprotonation enthalpy (kcal/mol) |
| --- | --- | --- |
| C=CC(=O)C([NH-])=O | N | 354.8 |

C=CCC(=O)C(=O)C(F)(F)F

| ion formed | atom | deprotonation enthalpy (kcal/mol) |
| --- | --- | --- |
| C=C[CH-]C(=O)C(=O)C(F)(F)F | C | 330.0 |

C=CCC(=O)C(=O)CC#N

| ion formed | atom | deprotonation enthalpy (kcal/mol) |
| --- | --- | --- |
| C=CCC(=O)C(=O)[CH-]C#N | C | 325.3 |
| C=C[CH-]C(=O)C(=O)CC#N | C | 328.3 |

C=CCC(=O)C(=O)CCO

| ion formed | atom | deprotonation enthalpy (kcal/mol) |
| --- | --- | --- |
| C=C[CH-]C(=O)C(=O)CCO | C | 335.6 |
| C=CCC(=O)C(=O)[CH-]CO | C | 342.4 |

C=CCC(=O)C=O

| ion formed | atom | deprotonation enthalpy (kcal/mol) |
| --- | --- | --- |
| C=C[CH-]C(=O)C=O | C | 338.5 |